Calculated reaction thermochemistry (isolated molecules, 298.15 K, ±3 kJ/mol)

reaction,heat of reaction (kJ/mol)
FC(F)(F)C1CCCN1 + chlorine (ClCl) ⇌ FC(F)(F)C1NCCC1Cl + hydrogen chloride (Cl),-124
FC(F)(F)C1CCCN1 + chlorine (ClCl) ⇌ FC(F)(F)C1CCC(Cl)N1 + hydrogen chloride (Cl),-154
FC(F)(F)C1CCCN1 + methane (C) ⇌ CC1CCCN1 + fluoroform (FC(F)F),37
Oc1c[nH]c2cc(S)ccc12 + nitric acid (O[N+](=O)[O-]) ⇌ O=[N+]([O-])c1[nH]c2cc(S)ccc2c1O + water (O),-154
Oc1c[nH]c2cc(S)ccc12 + chlorine (ClCl) ⇌ Oc1c(Cl)[nH]c2cc(S)ccc12 + hydrogen chloride (Cl),-118
Oc1c[nH]c2cc(S)ccc12 + chlorine (ClCl) ⇌ Oc1c[nH]c2cc(S)c(Cl)cc12 + hydrogen chloride (Cl),-120
Oc1c[nH]c2cc(S)ccc12 + nitric acid (O[N+](=O)[O-]) ⇌ O=[N+]([O-])c1c(S)ccc2c(O)c[nH]c12 + water (O),-129
CC(=O)CCC(=O)C(C)=O + hydrogen cyanide (C#N) ⇌ CC(=O)CCC(O)(C#N)C(C)=O,-57
CC(=O)CCC(=O)C(C)=O + hydroxylamine (NO) ⇌ CC(=O)CCC(=O)C(C)=NO + water (O),-62
CC(=O)CCC(=O)C(C)=O + methylamine (CN) ⇌ CN=C(C)CCC(=O)C(C)=O + water (O),-6
CC(=O)CCC(=O)C(C)=O + hydrogen ([H][H]) ⇌ CC(=O)C(=O)CCC(C)O,-53
CC(=O)CCC(=O)C(C)=O + methylamine (CN) ⇌ CN=C(C)C(=O)CCC(C)=O + water (O),-18
CC(=O)CCC(=O)C(C)=O + methane (C) ⇌ CC(=O)C=O + CCCC(C)=O,52
CC(=O)CCC(=O)C(C)=O + chlorine (ClCl) ⇌ CC(=O)C(=O)CC(Cl)C(C)=O + hydrogen chloride (Cl),-111
CC(=O)CCC(=O)C(C)=O + chlorine (ClCl) ⇌ CC(=O)C(=O)CCC(=O)CCl + hydrogen chloride (Cl),-104